Enthalpies of homolysis of CC(C)c1cc(N)n[nH]1 (computed, isolated molecules, 298.15 K, ±0.5 kcal/mol)

{"bond": "C-C", "radicals_formed": "methyl radical ([CH3]) + C[CH]c1cc(N)n[nH]1", "enthalpy_of_homolysis_kcal_per_mol": 76.2}
{"bond": "C-H", "radicals_formed": "C[C](C)c1cc(N)n[nH]1 + hydrogen atom ([H])", "enthalpy_of_homolysis_kcal_per_mol": 85.3}
{"bond": "N-H", "radicals_formed": "CC(C)c1cc([NH])n[nH]1 + hydrogen atom ([H])", "enthalpy_of_homolysis_kcal_per_mol": 90.0}
{"bond": "N-H", "radicals_formed": "CC(C)C1=CC(N)=N[N]1 + hydrogen atom ([H])", "enthalpy_of_homolysis_kcal_per_mol": 91.3}
{"bond": "C-H", "radicals_formed": "[CH2]C(C)c1cc(N)n[nH]1 + hydrogen atom ([H])", "enthalpy_of_homolysis_kcal_per_mol": 101.6}
{"bond": "C-C", "radicals_formed": "isopropyl radical (C[CH]C) + Nc1c[c][nH]n1", "enthalpy_of_homolysis_kcal_per_mol": 108.1}
{"bond": "C-N", "radicals_formed": "CC(C)c1c[c]n[nH]1 + amino radical ([NH2])", "enthalpy_of_homolysis_kcal_per_mol": 108.6}
{"bond": "C-H", "radicals_formed": "CC(C)c1[c]c(N)n[nH]1 + hydrogen atom ([H])", "enthalpy_of_homolysis_kcal_per_mol": 120.4}